## Conformers, calculated (isolated molecules, atoms numbered as in the SMILES, hydrogens last, from a machine-learned potential, ±0.4 kJ/mol)

### O/N=C(/C(F)F)[C@H]1CC[C@@H]2CCSC[C@H]21

conformer: shape | ΔE (kJ/mol)
- 1: H16-O1-N2-C3 179°; N2-C3-C4-F5 -121°; N2-C3-C7-C8 -57°; C9 on C10 equatorial; C7 on C15 equatorial | 0.0
- 2: H16-O1-N2-C3 -178°; N2-C3-C4-F5 -112°; N2-C3-C7-C8 154°; C9 on C10 equatorial; C7 on C15 equatorial | 0.4
- 3: H16-O1-N2-C3 180°; N2-C3-C4-F5 -3°; N2-C3-C7-C8 -56°; C9 on C10 equatorial; C7 on C15 equatorial | 15.4

### O/N=C(/C(F)F)[C@H]1CC[C@@H]2CCSC[C@@H]21

- 1: H16-O1-N2-C3 180°; N2-C3-C4-F5 -122°; N2-C3-C7-C8 -56°; C9 on C10 equatorial; C7 on C15 axial | 0.0
- 2: H16-O1-N2-C3 -178°; N2-C3-C4-F5 138°; N2-C3-C7-C8 148°; C9 on C10 equatorial; C7 on C15 axial | 3.4
- 3: H16-O1-N2-C3 -180°; N2-C3-C4-F5 -120°; N2-C3-C7-C8 -63° | 9.9
- 4: H16-O1-N2-C3 180°; N2-C3-C4-F5 123°; N2-C3-C7-C8 -62° | 12.3
- 5: H16-O1-N2-C3 180°; N2-C3-C4-F5 -2°; N2-C3-C7-C8 -55°; C9 on C10 equatorial; C7 on C15 axial | 13.9

### O/N=C(/C1CCCC1)C(F)(F)F

- 1: H13-O1-N2-C3 179°; N2-C3-C4-C5 10°; N2-C3-C9-F10 -58° | 0.0
- 2: H13-O1-N2-C3 179°; N2-C3-C4-C5 -114°; N2-C3-C9-F10 -178° | 0.8
- 3: H13-O1-N2-C3 180°; N2-C3-C4-C5 -115°; N2-C3-C9-F10 -60° | 0.8
- 4: H13-O1-N2-C3 179°; N2-C3-C4-C5 15°; N2-C3-C9-F10 -60° | 1.8

### O/N=C(\C1CCCC1)C(F)(F)F

- 1: H13-O1-N2-C3 -180°; N2-C3-C4-C5 -66°; N2-C3-C9-F10 -120° | 0.0
- 2: H13-O1-N2-C3 179°; N2-C3-C4-C5 -156°; N2-C3-C9-F10 -6° | 1.9
- 3: H13-O1-N2-C3 -178°; N2-C3-C4-C5 -82°; N2-C3-C9-F10 -117° | 2.0
- 4: H13-O1-N2-C3 -179°; N2-C3-C4-C5 -2°; N2-C3-C9-F10 -20° | 15.9

### O/N=C(/CCCc1ccccc1)[C@H]1COCC[C@@H](S)N1

- 1: H21-O1-N2-C3 178°; N2-C3-C4-C5 -17°; C3-C4-C5-C6 -71°; C4-C5-C6-C7 177°; C5-C6-C7-C8 -87° | 0.0
- 2: H21-O1-N2-C3 -179°; N2-C3-C4-C5 14°; C3-C4-C5-C6 68°; C4-C5-C6-C7 57°; C5-C6-C7-C8 -116° | 0.6
- 3: H21-O1-N2-C3 179°; N2-C3-C4-C5 -110°; C3-C4-C5-C6 68°; C4-C5-C6-C7 -92°; C5-C6-C7-C8 -73°; hydrogen bond N20-H···O1 2.15 Å | 2.5
- 4: H21-O1-N2-C3 -179°; N2-C3-C4-C5 1°; C3-C4-C5-C6 177°; C4-C5-C6-C7 61°; C5-C6-C7-C8 74° | 3.0
- 5: H21-O1-N2-C3 -20°; N2-C3-C4-C5 -107°; C3-C4-C5-C6 69°; C4-C5-C6-C7 67°; C5-C6-C7-C8 82°; hydrogen bond O1-H···N20 1.81 Å | 9.8

### O/N=C(\CCCc1ccccc1)[C@H]1COCC[C@H](S)N1

- 1: H21-O1-N2-C3 -178°; N2-C3-C4-C5 -77°; C3-C4-C5-C6 178°; C4-C5-C6-C7 176°; C5-C6-C7-C8 -162° | 0.0
- 2: H21-O1-N2-C3 176°; N2-C3-C4-C5 67°; C3-C4-C5-C6 77°; C4-C5-C6-C7 -72°; C5-C6-C7-C8 -26° | 1.3
- 3: H21-O1-N2-C3 -179°; N2-C3-C4-C5 -91°; C3-C4-C5-C6 -146°; C4-C5-C6-C7 63°; C5-C6-C7-C8 -111° | 2.1
- 4: H21-O1-N2-C3 178°; N2-C3-C4-C5 78°; C3-C4-C5-C6 -179°; C4-C5-C6-C7 180°; C5-C6-C7-C8 -84° | 9.1